## Conformers, computed (isolated molecules, atoms numbered as in the SMILES, hydrogens last, ±0.4 kJ/mol)

### O=Cc1nc2ccc(CO)cc2[nH]1

conformer,shape,relative energy (kJ/mol)
1,O1-C2-C3-N4 -180°; C7-C8-C9-O10 -155°; C8-C9-O10-H19 63°,0.0
2,O1-C2-C3-N4 -180°; C7-C8-C9-O10 180°; C8-C9-O10-H19 -180°,1.2
3,O1-C2-C3-N4 180°; C7-C8-C9-O10 41°; C8-C9-O10-H19 -171°,5.2
4,O1-C2-C3-N4 -1°; C7-C8-C9-O10 -155°; C8-C9-O10-H19 64°,28.6
5,O1-C2-C3-N4 -1°; C7-C8-C9-O10 -180°; C8-C9-O10-H19 -180°,29.5

### COC(=O)[C@]1(Br)COC[C@H]1NC(=O)c1scc(C)c1CCCO

conformer,shape,relative energy (kJ/mol)
1,C1-O2-C3-O4 -4°; O2-C3-C5-Br6 165°; C9-C10-N11-C12 -154°; C10-N11-C12-O13 8°; N11-C12-C14-S15 -24°; hydrogen bond O23-H···O13 1.95 Å,0.0
2,C1-O2-C3-O4 -3°; O2-C3-C5-Br6 -73°; C9-C10-N11-C12 -65°; C10-N11-C12-O13 4°; N11-C12-C14-S15 -22°; hydrogen bond O23-H···O13 1.86 Å,3.3
3,C1-O2-C3-O4 -8°; O2-C3-C5-Br6 165°; C9-C10-N11-C12 -153°; C10-N11-C12-O13 11°; N11-C12-C14-S15 -19°; hydrogen bond O23-H···O4 2.15 Å,4.0
4,C1-O2-C3-O4 6°; O2-C3-C5-Br6 -36°; C9-C10-N11-C12 -154°; C10-N11-C12-O13 6°; N11-C12-C14-S15 -18°,8.4
5,C1-O2-C3-O4 -2°; O2-C3-C5-Br6 -71°; C9-C10-N11-C12 -120°; C10-N11-C12-O13 2°; N11-C12-C14-S15 -13°,11.3

### COC(=O)[C@]1(Br)COC[C@@H]1NC(=O)c1scc(C)c1CCCO

conformer,shape,relative energy (kJ/mol)
1,C1-O2-C3-O4 2°; O2-C3-C5-Br6 -63°; C9-C10-N11-C12 142°; C10-N11-C12-O13 -7°; N11-C12-C14-S15 -17°; hydrogen bond O23-H···O13 1.83 Å,0.0
2,C1-O2-C3-O4 0°; O2-C3-C5-Br6 -66°; C9-C10-N11-C12 137°; C10-N11-C12-O13 2°; N11-C12-C14-S15 6°; hydrogen bond O23-H···O13 1.94 Å,13.2
3,C1-O2-C3-O4 2°; O2-C3-C5-Br6 69°; C9-C10-N11-C12 109°; C10-N11-C12-O13 -4°; N11-C12-C14-S15 -20°; hydrogen bond N11-H···O4 2.09 Å,23.7
4,C1-O2-C3-O4 -5°; O2-C3-C5-Br6 167°; C9-C10-N11-C12 169°; C10-N11-C12-O13 -12°; N11-C12-C14-S15 -17°,27.1

### CC(=O)N[C@]1(N)CCC[C@]2(C(F)F)CCOC[C@@H]21

conformer,shape,relative energy (kJ/mol)
1,C1-C2-N4-C5 -177°; C2-N4-C5-N6 -56°; N4-C5-N6-H23 60°; C9-C10-C11-F12 177°; N4 on C5 equatorial; N6 on C5 axial; C11 on C10 axial; C14 on C10 equatorial; C17 on C18 axial; C9 on C10 axial; C11 on C10 equatorial; C5 on C18 equatorial; hydrogen bond N6-H···O3 2.25 Å,0.0
2,C1-C2-N4-C5 -173°; C2-N4-C5-N6 52°; N4-C5-N6-H23 62°; C9-C10-C11-F12 173°; N4 on C5 equatorial; N6 on C5 axial; C11 on C10 axial; C14 on C10 equatorial; C17 on C18 axial; C9 on C10 axial; C11 on C10 equatorial; C5 on C18 equatorial; hydrogen bond N6-H···O3 2.23 Å,5.2
3,C1-C2-N4-C5 -176°; C2-N4-C5-N6 58°; N4-C5-N6-H23 -59°; C9-C10-C11-F12 55°; hydrogen bond N4-H···O16 1.95 Å; hydrogen bond N6-H···O3 2.30 Å,20.1
4,C1-C2-N4-C5 167°; C2-N4-C5-N6 -55°; N4-C5-N6-H23 78°; C9-C10-C11-F12 -68°; N4 on C5 equatorial; N6 on C5 axial; C11 on C10 axial; C14 on C10 equatorial; C17 on C18 axial; C9 on C10 axial; C11 on C10 equatorial; C5 on C18 equatorial,22.4
5,C1-C2-N4-C5 -12°; C2-N4-C5-N6 -62°; N4-C5-N6-H23 -46°; C9-C10-C11-F12 -70°; N4 on C5 equatorial; N6 on C5 axial; C11 on C10 axial; C14 on C10 equatorial; C17 on C18 axial; C9 on C10 axial; C11 on C10 equatorial; C5 on C18 equatorial,23.0

### CC(=O)N[C@]1(N)CCC[C@@]2(C(F)F)CCOC[C@H]21

conformer,shape,relative energy (kJ/mol)
1,C1-C2-N4-C5 -180°; C2-N4-C5-N6 -53°; N4-C5-N6-H23 53°; C9-C10-C11-F12 69°; hydrogen bond N6-H···O3 2.20 Å,0.0
2,C1-C2-N4-C5 -177°; C2-N4-C5-N6 -57°; N4-C5-N6-H23 -59°; C9-C10-C11-F12 65°; hydrogen bond N6-H···O3 2.25 Å,3.9
3,C1-C2-N4-C5 179°; C2-N4-C5-N6 -53°; N4-C5-N6-H23 -60°; C9-C10-C11-F12 179°; hydrogen bond N6-H···O3 2.24 Å,4.7
4,C1-C2-N4-C5 178°; C2-N4-C5-N6 -39°; N4-C5-N6-H23 -69°; C9-C10-C11-F12 -57°; hydrogen bond N6-H···O3 2.08 Å,6.7
5,C1-C2-N4-C5 170°; C2-N4-C5-N6 -53°; N4-C5-N6-H23 -169°; C9-C10-C11-F12 64°; hydrogen bond N6-H···O3 2.25 Å,7.0

### C[C@H](N)C(C)(C)c1nc(Br)nc(N)c1C#N

conformer,shape,relative energy (kJ/mol)
1,C1-C2-N3-H21 -56°; C1-C2-C4-C5 -65°; C2-C4-C7-N8 -120°; N11-C12-N13-H29 177°,0.0
2,C1-C2-N3-H21 40°; C1-C2-C4-C5 -56°; C2-C4-C7-N8 5°; N11-C12-N13-H29 178°; hydrogen bond N3-H···N8 2.24 Å,0.3
3,C1-C2-N3-H21 177°; C1-C2-C4-C5 61°; C2-C4-C7-N8 116°; N11-C12-N13-H29 0°,0.8
4,C1-C2-N3-H21 -63°; C1-C2-C4-C5 59°; C2-C4-C7-N8 -114°; N11-C12-N13-H29 180°,1.8
5,C1-C2-N3-H21 -62°; C1-C2-C4-C5 64°; C2-C4-C7-N8 -60°; N11-C12-N13-H29 -1°,3.6